# Computed heats of reaction (gas phase, 298.15 K, machine-learned potential, ±0.8 kcal/mol)

reaction: type | ΔH (kcal/mol) | ΔG (kcal/mol)
CC(=O)c1cc(F)cc(C2CC2)c1 + O[N+](=O)[O-] (nitric acid) -> CC(=O)c1cc(F)cc(C2CC2)c1[N+](=O)[O-] + O (water): nitration of the aromatic ring with nitric acid | -22.2 | -20.8
CC(=O)c1cc(F)cc(C2CC2)c1 + O (water) -> CC(O)(O)c1cc(F)cc(C2CC2)c1: hydration of the carbonyl group | -3.2 | 8.6
CC(=O)c1cc(F)cc(C2CC2)c1 + [H][H] (hydrogen) -> CC(O)c1cc(F)cc(C2CC2)c1: hydrogenation of the C=O bond | -12.5 | -3.7
CC(=O)c1cc(F)cc(C2CC2)c1 + ClCl (chlorine) -> CC(=O)c1cc(F)c(Cl)c(C2CC2)c1 + Cl (hydrogen chloride): chlorination of the aromatic ring | -26.1 | -25.6
CC(=O)c1cc(F)cc(C2CC2)c1 + CO (methanol) -> COC(C)(O)c1cc(F)cc(C2CC2)c1: addition of methanol to the carbonyl group | -6.5 | 6.9
CC(=O)c1cc(F)cc(C2CC2)c1 + ClCl (chlorine) -> CC(=O)c1cc(F)cc(C2CC2Cl)c1 + Cl (hydrogen chloride): chlorination of a saturated carbon | -27.8 | -27.2
CC(=O)c1cc(F)cc(C2CC2)c1 + C#N (hydrogen cyanide) -> CC(O)(C#N)c1cc(F)cc(C2CC2)c1: addition of hydrogen cyanide to the carbonyl group | -7.8 | 3.8
CC(=O)c1cc(F)cc(C2CC2)c1 + ClCl (chlorine) -> O=C(CCl)c1cc(F)cc(C2CC2)c1 + Cl (hydrogen chloride): chlorination of a saturated carbon | -23.8 | -23.0